# Conformers of C(=C\c1cccc(C2CC2)c1)/Cc1ccccc1, computed (gas phase, atoms numbered as in the SMILES, hydrogens last, ±0.4 kJ/mol)

| conformer | shape | energy above the lowest (kJ/mol) |
| --- | --- | --- |
| 1 | C1-C2-C3-C4 13°; C6-C7-C8-C9 -120°; C2-C1-C12-C13 -1°; C1-C12-C13-C14 91° | 0.0 |
| 2 | C1-C2-C3-C4 -174°; C6-C7-C8-C9 48°; C2-C1-C12-C13 120°; C1-C12-C13-C14 135° | 0.1 |
| 3 | C1-C2-C3-C4 163°; C6-C7-C8-C9 45°; C2-C1-C12-C13 -119°; C1-C12-C13-C14 -130° | 0.1 |
| 4 | C1-C2-C3-C4 -10°; C6-C7-C8-C9 -58°; C2-C1-C12-C13 120°; C1-C12-C13-C14 124° | 0.2 |
| 5 | C1-C2-C3-C4 -176°; C6-C7-C8-C9 137°; C2-C1-C12-C13 119°; C1-C12-C13-C14 105° | 0.2 |